Calculated isomers (gas phase, 298.15 K):

C10H10F3NO (±0.7 kcal/mol):

isomer,relative enthalpy (kcal/mol)
C[C@@H](NC(=O)c1ccccc1)C(F)(F)F,0.0
CC(=O)N[C@@H](c1ccccc1)C(F)(F)F,2.9
CN(C=O)Cc1ccc(C(F)(F)F)cc1,12.2
CC(=N)OCc1ccc(C(F)(F)F)cc1,18.5
Cc1ccc(C[C@@H](N=O)C(F)(F)F)cc1,64.8

C7H14N2O (±0.2 kcal/mol):

isomer,relative enthalpy (kcal/mol)
NC(=O)[C@@H]1CCC[C@H](N)C1,0.0
NC(=O)[C@@H]1CCC[C@@H](N)C1,0.1